Conformers, calculated (gas phase, atoms numbered as in the SMILES, hydrogens last, from a machine-learned potential, ±0.4 kJ/mol)

**NCCSc1nn[nH]n1**

conformer,shape,relative energy (kJ/mol)
1,H10-N1-C2-C3 67°; N1-C2-C3-S4 -63°; C2-C3-S4-C5 -75°; C3-S4-C5-N6 -12°,0.00
2,H10-N1-C2-C3 58°; N1-C2-C3-S4 179°; C2-C3-S4-C5 -75°; C3-S4-C5-N6 -9°,1.65
3,H10-N1-C2-C3 -51°; N1-C2-C3-S4 -60°; C2-C3-S4-C5 93°; C3-S4-C5-N6 2°,1.82
4,H10-N1-C2-C3 -67°; N1-C2-C3-S4 62°; C2-C3-S4-C5 77°; C3-S4-C5-N6 -172°,2.01
5,H10-N1-C2-C3 -59°; N1-C2-C3-S4 -60°; C2-C3-S4-C5 -76°; C3-S4-C5-N6 175°,2.38

**NCCc1ccc2c(CCc3nnn[nH]3)cc3ccccc3c2c1**

conformer,shape,relative energy (kJ/mol)
1,H25-N1-C2-C3 61°; N1-C2-C3-C4 62°; C2-C3-C4-C5 74°; C7-C8-C9-C10 73°; C8-C9-C10-C11 58°,0.00
2,H25-N1-C2-C3 57°; N1-C2-C3-C4 -62°; C2-C3-C4-C5 -78°; C7-C8-C9-C10 -90°; C8-C9-C10-C11 60°,0.29
3,H25-N1-C2-C3 -59°; N1-C2-C3-C4 -179°; C2-C3-C4-C5 84°; C7-C8-C9-C10 73°; C8-C9-C10-C11 65°,2.71
4,H25-N1-C2-C3 64°; N1-C2-C3-C4 77°; C2-C3-C4-C5 143°; C7-C8-C9-C10 72°; C8-C9-C10-C11 61°,5.20
5,H25-N1-C2-C3 -58°; N1-C2-C3-C4 62°; C2-C3-C4-C5 76°; C7-C8-C9-C10 76°; C8-C9-C10-C11 -177°,8.61

**NCCc1ccc2ccc(CO)cc2n1**

conformer,shape,relative energy (kJ/mol)
1,H16-N1-C2-C3 -73°; N1-C2-C3-C4 69°; C2-C3-C4-C5 179°; C9-C10-C11-O12 49°; C10-C11-O12-H28 57°,0.00
2,H16-N1-C2-C3 69°; N1-C2-C3-C4 -63°; C2-C3-C4-C5 98°; C9-C10-C11-O12 -55°; C10-C11-O12-H28 -57°,1.70
3,H16-N1-C2-C3 -58°; N1-C2-C3-C4 -62°; C2-C3-C4-C5 105°; C9-C10-C11-O12 54°; C10-C11-O12-H28 58°,3.56
4,H16-N1-C2-C3 -66°; N1-C2-C3-C4 180°; C2-C3-C4-C5 95°; C9-C10-C11-O12 55°; C10-C11-O12-H28 56°,4.29
5,H16-N1-C2-C3 177°; N1-C2-C3-C4 -178°; C2-C3-C4-C5 88°; C9-C10-C11-O12 56°; C10-C11-O12-H28 56°,4.31

**NCCc1ncc(N)c(SCO)n1**

conformer,shape,relative energy (kJ/mol)
1,H14-N1-C2-C3 65°; N1-C2-C3-C4 -65°; C2-C3-C4-N5 -72°; C6-C7-N8-H21 21°; C7-C9-S10-C11 165°; hydrogen bond O12-H···N13 2.07 Å,0.00
2,H14-N1-C2-C3 -61°; N1-C2-C3-C4 58°; C2-C3-C4-N5 -138°; C6-C7-N8-H21 -21°; C7-C9-S10-C11 176°; hydrogen bond O12-H···N13 2.09 Å,0.02
3,H14-N1-C2-C3 51°; N1-C2-C3-C4 -76°; C2-C3-C4-N5 70°; C6-C7-N8-H21 -152°; C7-C9-S10-C11 176°; hydrogen bond O12-H···N13 2.08 Å,1.04
4,H14-N1-C2-C3 -59°; N1-C2-C3-C4 -179°; C2-C3-C4-N5 82°; C6-C7-N8-H21 -152°; C7-C9-S10-C11 175°; hydrogen bond O12-H···N13 2.07 Å,1.15
5,H14-N1-C2-C3 -179°; N1-C2-C3-C4 58°; C2-C3-C4-N5 -122°; C6-C7-N8-H21 -154°; C7-C9-S10-C11 172°; hydrogen bond O12-H···N13 2.05 Å,1.33

**NCCc1nnns1**

conformer,shape,relative energy (kJ/mol)
1,H9-N1-C2-C3 -166°; N1-C2-C3-C4 -68°; C2-C3-C4-N5 1°,0.00
2,H9-N1-C2-C3 -77°; N1-C2-C3-C4 62°; C2-C3-C4-N5 78°,1.84
3,H9-N1-C2-C3 -171°; N1-C2-C3-C4 180°; C2-C3-C4-N5 78°,5.10
4,H9-N1-C2-C3 177°; N1-C2-C3-C4 -56°; C2-C3-C4-N5 123°,5.26

**NCCc1oc(N[C@@H]2CCc3ncnc(N)c32)cc1C(=O)O**

conformer,shape,relative energy (kJ/mol)
1,H23-N1-C2-C3 52°; N1-C2-C3-C4 60°; C2-C3-C4-O5 80°; O5-C6-N7-C8 171°; C6-N7-C8-C9 -68°,0.00
2,H23-N1-C2-C3 180°; N1-C2-C3-C4 -66°; C2-C3-C4-O5 91°; O5-C6-N7-C8 171°; C6-N7-C8-C9 -70°,3.88
3,H23-N1-C2-C3 -71°; N1-C2-C3-C4 176°; C2-C3-C4-O5 -92°; O5-C6-N7-C8 172°; C6-N7-C8-C9 -69°,4.35
4,H23-N1-C2-C3 -172°; N1-C2-C3-C4 -178°; C2-C3-C4-O5 91°; O5-C6-N7-C8 -158°; C6-N7-C8-C9 56°,7.92
5,H23-N1-C2-C3 176°; N1-C2-C3-C4 63°; C2-C3-C4-O5 44°; O5-C6-N7-C8 53°; C6-N7-C8-C9 46°,9.19